Computed conformers (gas phase, atoms numbered as in the SMILES, hydrogens last, from a machine-learned potential, ±0.004 eV)

O=C/C=C/c1ccc(C(F)(F)F)cc1

conformer: shape | relative energy (eV)
- 1: O1-C2-C3-C4 -180°; C3-C4-C5-C6 1°; C7-C8-C9-F10 -24° | 0.000
- 2: O1-C2-C3-C4 1°; C3-C4-C5-C6 178°; C7-C8-C9-F10 -39° | 0.080

CS[C@H](C)C=O

- 1: C1-S2-C3-C4 -170°; S2-C3-C5-O6 -102° | 0.000
- 2: C1-S2-C3-C4 57°; S2-C3-C5-O6 107° | 0.003
- 3: C1-S2-C3-C4 -155°; S2-C3-C5-O6 124° | 0.099
- 4: C1-S2-C3-C4 -80°; S2-C3-C5-O6 122° | 0.107
- 5: C1-S2-C3-C4 44°; S2-C3-C5-O6 -121° | 0.137

14
CS[C@H](C)C=O conformer 1, 0.000 eV
C -1.212 0.280 1.861
S -0.225 1.209 0.674
C 0.505 -0.167 -0.259
C 1.576 0.387 -1.184
C -0.643 -0.768 -1.020
O -1.209 -1.787 -0.702
H -1.922 -0.370 1.356
H -1.752 1.013 2.455
H -0.570 -0.308 2.513
H 0.904 -0.900 0.440
H 1.148 1.109 -1.880
H 2.031 -0.417 -1.760
H 2.352 0.887 -0.609
H -0.982 -0.169 -1.885

14
CS[C@H](C)C=O conformer 2, 0.003 eV
C 0.675 -1.194 1.353
S -0.956 -1.218 0.586
C -0.825 0.213 -0.534
C 0.320 0.140 -1.522
C -0.765 1.406 0.383
O 0.238 2.052 0.578
H 0.636 -1.922 2.160
H 0.901 -0.213 1.767
H 1.447 -1.487 0.647
H -1.793 0.214 -1.039
H 1.277 0.168 -1.008
H 0.287 0.996 -2.195
H 0.254 -0.775 -2.107
H -1.698 1.619 0.932

14
CS[C@H](C)C=O conformer 3, 0.099 eV
C -1.741 0.261 1.456
S 0.020 0.597 1.272
C 0.356 -0.252 -0.303
C 1.817 -0.653 -0.374
C -0.039 0.690 -1.415
O 0.708 1.049 -2.290
H -1.923 -0.811 1.492
H -2.325 0.712 0.658
H -2.044 0.704 2.401
H -0.298 -1.127 -0.336
H 2.040 -1.080 -1.350
H 2.455 0.219 -0.244
H 2.047 -1.377 0.403
H -1.075 1.067 -1.368

14
CS[C@H](C)C=O conformer 4, 0.107 eV
C 0.695 -1.969 -0.766
S 1.406 -0.435 -0.146
C -0.109 0.364 0.467
C -0.939 1.022 -0.616
C 0.333 1.333 1.540
O 0.104 2.516 1.508
H 0.231 -2.531 0.041
H 1.517 -2.550 -1.176
H -0.027 -1.776 -1.555
H -0.669 -0.423 0.983
H -0.374 1.825 -1.083
H -1.848 1.447 -0.192
H -1.216 0.298 -1.379
H 0.897 0.880 2.373

CC(C)(C)[C@H]1C[C@@H](c2ccccc2)C(=O)O1

- 1: C1-C2-C5-C6 178°; C6-C7-C8-C9 82° | 0.000
- 2: C1-C2-C5-C6 -62°; C6-C7-C8-C9 -8° | 0.021

N#CC[C@H](Cl)CCB(O)O

- 1: C2-C3-C4-Cl5 68°; C3-C4-C6-C7 -174°; C4-C6-C7-B8 66°; C6-C7-B8-O9 4°; C7-B8-O9-H18 179° | 0.000
- 2: C2-C3-C4-Cl5 -174°; C3-C4-C6-C7 -176°; C4-C6-C7-B8 179°; C6-C7-B8-O9 178°; C7-B8-O9-H18 -1° | 0.009
- 3: C2-C3-C4-Cl5 68°; C3-C4-C6-C7 -68°; C4-C6-C7-B8 76°; C6-C7-B8-O9 -152°; C7-B8-O9-H18 -176° | 0.055

19
N#CC[C@H](Cl)CCB(O)O conformer 1, 0.000 eV
N -0.405 -0.381 -4.061
C -0.048 0.298 -3.197
C 0.381 1.157 -2.092
C 0.654 0.381 -0.808
Cl 2.103 -0.653 -1.047
C -0.529 -0.459 -0.363
C -0.336 -1.122 0.998
B -0.234 -0.142 2.226
O -0.412 1.198 2.038
O 0.008 -0.565 3.503
H -0.410 1.882 -1.896
H 1.271 1.703 -2.399
H 0.928 1.094 -0.035
H -0.730 -1.206 -1.132
H -1.393 0.210 -0.324
H 0.545 -1.770 0.970
H -1.179 -1.796 1.182
H -0.347 1.681 2.865
H 0.134 -1.510 3.574

19
N#CC[C@H](Cl)CCB(O)O conformer 2, 0.009 eV
N 3.665 -0.962 0.619
C 2.640 -1.350 0.986
C 1.328 -1.800 1.454
C 0.298 -0.676 1.355
Cl -1.208 -1.275 2.127
C 0.027 -0.244 -0.072
C -0.929 0.937 -0.187
B -1.196 1.408 -1.666
O -2.052 2.429 -1.981
O -0.556 0.782 -2.689
H 1.421 -2.136 2.485
H 1.004 -2.648 0.852
H 0.617 0.172 1.960
H -0.359 -1.099 -0.630
H 0.987 0.016 -0.525
H -0.535 1.785 0.385
H -1.883 0.687 0.286
H -2.475 2.820 -1.218
H -0.794 1.152 -3.542

19
N#CC[C@H](Cl)CCB(O)O conformer 3, 0.055 eV
N 1.886 -2.022 -1.251
C 1.804 -0.914 -0.929
C 1.610 0.465 -0.486
C 1.182 0.529 0.980
Cl 2.561 -0.009 1.992
C -0.049 -0.293 1.326
C -1.334 0.255 0.697
B -1.625 0.025 -0.837
O -2.397 0.957 -1.465
O -1.211 -1.039 -1.581
H 0.844 0.921 -1.116
H 2.534 1.021 -0.628
H 1.019 1.573 1.239
H -0.141 -0.287 2.411
H 0.130 -1.334 1.042
H -1.433 1.320 0.920
H -2.179 -0.216 1.213
H -2.581 0.708 -2.374
H -0.618 -1.660 -1.154

CC(C)[C@H]1C[C@](C#N)(N(C)[C@H]2C[C@H]2N(C)CCO)C[C@H]1CO

- 1: C1-C2-C4-C5 173°; C5-C6-N9-C10 60°; C6-N9-C11-C12 70°; C12-C13-N14-C15 -74°; C13-N14-C16-C17 -140°; hydrogen bond O18-H···N9 2.18 Å | 0.000
- 2: C1-C2-C4-C5 179°; C5-C6-N9-C10 65°; C6-N9-C11-C12 92°; C12-C13-N14-C15 16°; C13-N14-C16-C17 -79°; hydrogen bond O18-H···N14 2.24 Å | 0.080
- 3: C1-C2-C4-C5 55°; C5-C6-N9-C10 -169°; C6-N9-C11-C12 113°; C12-C13-N14-C15 -75°; C13-N14-C16-C17 -73° | 0.176
- 4: C1-C2-C4-C5 55°; C5-C6-N9-C10 -179°; C6-N9-C11-C12 90°; C12-C13-N14-C15 -96°; C13-N14-C16-C17 161°; hydrogen bond O18-H···N14 2.19 Å | 0.241
- 5: C1-C2-C4-C5 162°; C5-C6-N9-C10 58°; C6-N9-C11-C12 93°; C12-C13-N14-C15 16°; C13-N14-C16-C17 73° | 0.295

CC(C)[C@H]1C[C@](C#N)(N(C)[C@H]2C[C@H]2N(C)CCO)C[C@@H]1CO

- 1: C1-C2-C4-C5 -174°; C5-C6-N9-C10 -171°; C6-N9-C11-C12 131°; C12-C13-N14-C15 -68°; C13-N14-C16-C17 -58°; hydrogen bond O18-H···N9 1.87 Å | 0.000
- 2: C1-C2-C4-C5 68°; C5-C6-N9-C10 -176°; C6-N9-C11-C12 -166°; C12-C13-N14-C15 18°; C13-N14-C16-C17 -76°; hydrogen bond O18-H···N14 2.20 Å | 0.100
- 3: C1-C2-C4-C5 -173°; C5-C6-N9-C10 -69°; C6-N9-C11-C12 85°; C12-C13-N14-C15 -175°; C13-N14-C16-C17 124°; hydrogen bond O18-H···N9 2.12 Å | 0.158
- 4: C1-C2-C4-C5 -173°; C5-C6-N9-C10 58°; C6-N9-C11-C12 82°; C12-C13-N14-C15 27°; C13-N14-C16-C17 140°; hydrogen bond O18-H···N14 2.20 Å | 0.169
- 5: C1-C2-C4-C5 172°; C5-C6-N9-C10 57°; C6-N9-C11-C12 177°; C12-C13-N14-C15 -70°; C13-N14-C16-C17 -141° | 0.211